Tautomeric equilibria, computed (gas phase, 298.15 K, ±2 kJ/mol):

| tautomer A | tautomer B | ΔH (A to B) (kJ/mol) | ΔG (A to B) (kJ/mol) | B at equilibrium (%) |
| --- | --- | --- | --- | --- |
| [O-][N+](O)=CC(Br)OC(F)(F)F | O=[N+]([O-])CC(Br)OC(F)(F)F | -52 | -51 | >99 |
| [O-][N+](O)=CC(O)Br | O=[N+]([O-])CC(O)Br | -60 | -57 | >99 |
| C#CCC(C#N)=C(O)OC | C#CCC(C#N)C(=O)OC | -73 | -73 | >99 |
| C=CCC(C#N)CC=C(O)O | C=CCC(C#N)CCC(=O)O | -106 | -104 | >99 |
| CC#CCC(C#N)C=C(O)O | CC#CCC(C#N)CC(=O)O | -103 | -103 | >99 |
| CC(O)=CC(C#N)Cc1ccccc1 | CC(=O)CC(C#N)Cc1ccccc1 | -46 | -47 | >99 |
| C=C(O)CC(C#N)Cc1ccccc1 | CC(=O)CC(C#N)Cc1ccccc1 | -51 | -54 | >99 |